# Isomers, calculated (gas phase, 298.15 K, ±0.9 kJ/mol)

## C11H13FN2O2

isomer: ΔH relative to the lowest isomer listed (kJ/mol)
CN(C)/C=N/OC(=O)Cc1ccc(F)cc1: 0
CN(C)/C=N\OC(=O)Cc1ccc(F)cc1: 14

## C5H7N

C#CC/C=N/C: 0
C#CC/C=N\C: 14